Enthalpies of isomers (calculated, gas phase, 298.15 K):

C7H12 (±0.7 kJ/mol):

isomer: ΔH relative to the lowest isomer listed (kJ/mol)
- C=C(/C=C\C)CC: 13.8
- C=C(/C=C/C)CC: 0.0

C20H29NO (±1.3 kJ/mol):

- CCO[C@H]1CC[C@H](/C=N\c2ccccc2)C[C@H]2CCCC[C@H]21: 34.5
- CCO[C@H]1CC[C@H](/C=N\c2ccccc2)C[C@@H]2CCCC[C@@H]21: 12.6
- CCO[C@H]1CC[C@H](/C=N\c2ccccc2)C[C@@H]2CCCC[C@H]21: 2.9
- CCO[C@H]1CC[C@H](/C=N/c2ccccc2)C[C@@H]2CCCC[C@H]21: 0.0

C13H14N8 (±4 kJ/mol):

- CN(C)Cc1ncnnc1Cc1ccnc2nnncc12: 53.5
- C=C[C@H](N[C@H](C)c1cccc2ncnnc12)c1nnn[nH]1: 0.0

C12H16 (±0.9 kJ/mol):

- C#CC/C=C(\C1CCC1)C1CC1: 4.0
- C#CC/C=C(/C1CCC1)C1CC1: 0.0

C4H9O4PS (±0.8 kJ/mol):

- CSC/C=C/OP(=O)(O)O: 7.8
- CSC/C=C\OP(=O)(O)O: 0.0

C9H18O3S2 (±1 kJ/mol):

- CC(C)[C@H]1C[C@H](S)[C@H](S(C)(=O)=O)[C@@H]1O: 13.5
- CC(C)[C@H]1C[C@@H](S)[C@H](S(C)(=O)=O)[C@H]1O: 5.6
- CC(C)[C@H]1C[C@@H](S)[C@H](S(C)(=O)=O)[C@@H]1O: 0.4
- CC(C)[C@H]1C[C@H](S)[C@@H](S(C)(=O)=O)[C@@H]1O: 0.0

C10H15F2N7O (±4 kJ/mol):

- N#CN[C@H]1C[C@H](CO)[C@@H](N(Cn2ncnn2)C(F)F)C1: 22.6
- CN[C@H]1CN(C(F)F)[C@@H](N)[C@H]1NC(=O)c1cnnnc1: 0.0

C10H13N3O2 (±1 kJ/mol):

- CN(C)C/N=C\c1ccc([N+](=O)[O-])cc1: 25.3
- CN(C)C/N=C/c1ccc([N+](=O)[O-])cc1: 0.0